Conformers of CSc1cnc(O)nc1 (calculated, gas phase, atoms numbered as in the SMILES, hydrogens last, ±0.4 kJ/mol):

| conformer | shape | energy above the lowest (kJ/mol) |
| --- | --- | --- |
| 1 | C1-S2-C3-C4 93°; N5-C6-O7-H14 0° | 0.0 |
| 2 | C1-S2-C3-C4 -37°; N5-C6-O7-H14 180° | 3.6 |